Conformers of CS[C@@]1(C)CC[C@@](OC(F)(F)F)(P(C)C)C1, computed (gas phase, atoms numbered as in the SMILES, hydrogens last, ±0.1 kcal/mol):

| conformer | shape | energy above the lowest (kcal/mol) |
| --- | --- | --- |
| 1 | C1-S2-C3-C4 -180°; C6-C7-O8-C9 -32°; C7-O8-C9-F10 -50°; C6-C7-P13-C14 -74° | 0.00 |
| 2 | C1-S2-C3-C4 -58°; C6-C7-O8-C9 -48°; C7-O8-C9-F10 -173°; C6-C7-P13-C14 -170° | 0.17 |
| 3 | C1-S2-C3-C4 70°; C6-C7-O8-C9 -47°; C7-O8-C9-F10 68°; C6-C7-P13-C14 -169° | 0.38 |
| 4 | C1-S2-C3-C4 179°; C6-C7-O8-C9 -90°; C7-O8-C9-F10 -76°; C6-C7-P13-C14 -175° | 0.57 |
| 5 | C1-S2-C3-C4 -57°; C6-C7-O8-C9 170°; C7-O8-C9-F10 41°; C6-C7-P13-C14 -44° | 0.79 |